Reaction thermochemistry (calculated, gas phase, 298.15 K, ±0.6 kcal/mol)

reaction	heat of reaction (kcal/mol)
CC(=O)[SiH2]C(Cl)OC(F)(F)F + Cl ⇌ CC(=O)[SiH2]COC(F)(F)F + ClCl	26.9
CN=C(C)[SiH2]CS + O ⇌ CC(=O)[SiH2]CS + CN	4.6
CC + CC(C)[SiH2]CB(O)O ⇌ CC(C)(C)[SiH2]CB(O)O + C	-4.0
CC(C)(C)[SiH2]Cc1ccc(F)cc1Cl + Cl ⇌ CC(C)(C)[SiH2]Cc1ccc(F)cc1 + ClCl	29.2
CC + CCC[SiH2]F ⇌ CC(C)C[SiH2]F + C	-3.9
CC(C)C([SiH3])Cl + Cl ⇌ CC(C)C[SiH3] + ClCl	28.3